## Electron affinities of radicals, calculated (isolated molecules, 298.15 K, from a machine-learned potential, ±1.9 kJ/mol)

radical,anion,electron affinity (kJ/mol)
CCC[N]C(=O)CBr,CCC[N-]C(=O)CBr,292
CCCNC(=O)[CH]Br,CCCNC(=O)[CH-]Br,177
FC(F)COCOC[S],FC(F)COCOC[S-],253
[C]#CCC(C)(C)C#C,[C-]#CCC(C)(C)C#C,300
[C]#CC(C)(C)CC#C,[C-]#CC(C)(C)CC#C,298